Relaxed molecules, calculated positions (Å). Atoms in the order of the SMILES, hydrogens last

**CC(=O)CO[SiH3]**

C1: at (-1.608, 0.757, -1.431)
C2: at (-0.744, 0.288, -0.295)
O3: at (-1.185, -0.280, 0.678)
C4: at (0.746, 0.522, -0.423)
O5: at (1.465, 0.156, 0.707)
Si6: at (1.193, -1.110, 1.730)
H7: at (-1.414, 0.141, -2.310)
H8: at (-1.371, 1.787, -1.697)
H9: at (-2.654, 0.671, -1.157)
H10: at (1.091, -0.025, -1.310)
H11: at (0.913, 1.583, -0.623)
H12: at (0.347, -0.778, 2.884)
H13: at (2.545, -1.421, 2.234)
H14: at (0.676, -2.291, 1.013)

Angles: C1–C2–O3 123°, C1–C2–C4 117°, O3–C2–C4 120°, C2–C4–O5 114°, C4–O5–Si6 128°

**O=C(CB(O)O)OCc1ccc([N+](=O)[O-])cc1**

O1: at (-0.023, 1.610, -1.735)
C2: at (0.713, 0.683, -1.996)
C3: at (2.162, 0.827, -2.334)
B4: at (2.928, 1.841, -1.363)
O5: at (2.279, 2.842, -0.734)
O6: at (4.272, 1.757, -1.168)
O7: at (0.304, -0.593, -2.007)
C8: at (-1.081, -0.803, -1.653)
C9: at (-1.260, -0.825, -0.162)
C10: at (-1.813, 0.266, 0.504)
C11: at (-1.971, 0.242, 1.884)
C12: at (-1.560, -0.885, 2.576)
N13: at (-1.727, -0.918, 4.036)
O14: at (-2.233, 0.056, 4.571)
O15: at (-1.348, -1.922, 4.624)
C16: at (-0.999, -1.984, 1.944)
C17: at (-0.856, -1.945, 0.565)
H18: at (2.202, 1.277, -3.331)
H19: at (2.631, -0.151, -2.403)
H20: at (1.335, 2.817, -0.935)
H21: at (4.682, 1.024, -1.627)
H22: at (-1.688, -0.026, -2.110)
H23: at (-1.322, -1.768, -2.088)
H24: at (-2.107, 1.139, -0.059)
H25: at (-2.399, 1.074, 2.422)
H26: at (-0.696, -2.838, 2.527)
H27: at (-0.426, -2.793, 0.049)

Angles: O1–C2–C3 124°, O1–C2–O7 123°, C3–C2–O7 113°, C2–C3–B4 113°, C3–B4–O5 122°, C3–B4–O6 121°, O5–B4–O6 117°, C2–O7–C8 115°, O7–C8–C9 111°, C8–C9–C10 121°, C8–C9–C17 120°, C10–C9–C17 120°, C9–C10–C11 120°, C10–C11–C12 118°, C11–C12–N13 119°, C11–C12–C16 123°, N13–C12–C16 119°, C12–N13–O14 118°, C12–N13–O15 117°, O14–N13–O15 125°, C12–C16–C17 118°, C9–C17–C16 121°

**C[Si](C)(C)/C=C\[C@@H]1C[C@@H]1c1cccs1**

C1: at (-2.012, 1.270, -3.397)
Si2: at (-1.834, 0.697, -1.628)
C3: at (-2.122, -1.151, -1.554)
C4: at (-3.102, 1.577, -0.569)
C5: at (-0.096, 1.113, -1.088)
C6: at (0.488, 0.834, 0.088)
C7: at (-0.161, 0.158, 1.223)
C8: at (0.304, 0.464, 2.626)
C9: at (0.624, -0.872, 2.031)
C10: at (2.014, -1.210, 1.664)
C11: at (3.186, -0.732, 2.185)
C12: at (4.340, -1.292, 1.569)
C13: at (4.024, -2.187, 0.589)
S14: at (2.329, -2.344, 0.405)
H15: at (-3.011, 1.062, -3.780)
H16: at (-1.294, 0.766, -4.046)
H17: at (-1.839, 2.344, -3.481)
H18: at (-3.120, -1.400, -1.920)
H19: at (-2.032, -1.540, -0.540)
H20: at (-1.395, -1.676, -2.175)
H21: at (-2.942, 2.656, -0.594)
H22: at (-4.112, 1.380, -0.937)
H23: at (-3.059, 1.260, 0.473)
H24: at (0.537, 1.617, -1.816)
H25: at (1.527, 1.105, 0.251)
H26: at (-1.213, -0.065, 1.111)
H27: at (-0.434, 0.508, 3.410)
H28: at (1.116, 1.172, 2.715)
H29: at (0.030, -1.704, 2.385)
H30: at (3.217, -0.012, 2.989)
H31: at (5.353, -1.043, 1.843)
H32: at (4.692, -2.758, -0.032)

Angles: C1–Si2–C3 109°, C1–Si2–C4 109°, C1–Si2–C5 107°, C3–Si2–C4 110°, C3–Si2–C5 111°, C4–Si2–C5 111°, Si2–C5–C6 128°, C5–C6–C7 125°, C6–C7–C8 119°, C6–C7–C9 119°, C8–C7–C9 59°, C7–C8–C9 61°, C7–C9–C8 60°, C7–C9–C10 120°, C8–C9–C10 120°, C9–C10–C11 129°, C9–C10–S14 120°, C11–C10–S14 111°, C10–C11–C12 113°, C11–C12–C13 112°, C12–C13–S14 112°, C10–S14–C13 92°

**O=C(O)CP(=O)(O)O**

O1: at (-1.803, -0.502, -0.437)
C2: at (-0.942, -0.961, 0.279)
O3: at (-0.893, -2.254, 0.605)
C4: at (0.162, -0.160, 0.909)
P5: at (0.810, 1.115, -0.195)
O6: at (1.845, 1.963, 0.375)
O7: at (-0.469, 1.886, -0.678)
O8: at (1.289, 0.229, -1.428)
H9: at (-1.641, -2.683, 0.167)
H10: at (-0.248, 0.355, 1.779)
H11: at (0.970, -0.806, 1.241)
H12: at (-1.204, 1.267, -0.839)
H13: at (2.124, 0.551, -1.780)

Angles: O1–C2–O3 123°, O1–C2–C4 125°, O3–C2–C4 113°, C2–C4–P5 113°, C4–P5–O6 115°, C4–P5–O7 104°, C4–P5–O8 101°, O6–P5–O7 114°, O6–P5–O8 114°, O7–P5–O8 106°

**CC[C@@H](F)CBr**

C1: at (0.319, -0.211, 1.923)
C2: at (-0.445, -0.187, 0.607)
C3: at (0.450, 0.103, -0.573)
F4: at (1.382, -0.933, -0.690)
C5: at (-0.265, 0.156, -1.905)
Br6: at (-1.351, 1.758, -2.029)
H7: at (1.111, -0.956, 1.898)
H8: at (0.772, 0.759, 2.125)
H9: at (-0.347, -0.448, 2.750)
H10: at (-0.934, -1.147, 0.428)
H11: at (-1.225, 0.574, 0.635)
H12: at (1.020, 1.021, -0.418)
H13: at (0.448, 0.202, -2.721)
H14: at (-0.933, -0.690, -2.033)

Angles: C1–C2–C3 112°, C2–C3–F4 109°, C2–C3–C5 115°, F4–C3–C5 106°, C3–C5–Br6 110°

**C[S@@](=O)CC(O)(O)[C@H]1CO1**

C1: at (0.462, 1.491, 2.823)
S2: at (1.315, 0.938, 1.345)
O3: at (2.113, -0.257, 1.752)
C4: at (-0.155, 0.287, 0.514)
C5: at (0.270, -0.610, -0.648)
O6: at (0.889, -1.775, -0.200)
O7: at (1.113, 0.170, -1.452)
C8: at (-0.939, -1.069, -1.440)
C9: at (-1.520, -0.219, -2.473)
O10: at (-0.676, -1.328, -2.815)
H11: at (1.218, 1.906, 3.485)
H12: at (-0.021, 0.638, 3.293)
H13: at (-0.260, 2.261, 2.555)
H14: at (-0.730, 1.140, 0.153)
H15: at (-0.732, -0.292, 1.234)
H16: at (1.551, -1.515, 0.463)
H17: at (1.288, -0.355, -2.242)
H18: at (-1.547, -1.816, -0.946)
H19: at (-1.080, 0.751, -2.659)
H20: at (-2.561, -0.347, -2.738)

Angles: C1–S2–O3 106°, C1–S2–C4 96°, O3–S2–C4 106°, S2–C4–C5 110°, C4–C5–O6 112°, C4–C5–O7 106°, C4–C5–C8 111°, O6–C5–O7 112°, O6–C5–C8 106°, O7–C5–C8 110°, C5–C8–C9 121°, C5–C8–O10 114°, C9–C8–O10 60°, C8–C9–O10 59°, C8–O10–C9 61°